**Conformers (computed, isolated molecules, atoms numbered as in the SMILES, hydrogens last, ±0.4 kJ/mol)**

CC(=O)NCN1C[C@@H]2CN[C@@H](C)C[C@]21[Si](C)(C)C

| conformer | shape | energy above the lowest (kJ/mol) |
| --- | --- | --- |
| 1 | C1-C2-N4-C5 -173°; C2-N4-C5-N6 98°; N4-C5-N6-C7 -68°; C13-C14-Si15-C16 -170°; C7 on C8 equatorial; C12 on C11 equatorial; Si15 on C14 axial; N6 on C14 equatorial | 0.0 |
| 2 | C1-C2-N4-C5 171°; C2-N4-C5-N6 -85°; N4-C5-N6-C7 -175°; C13-C14-Si15-C16 -49°; C7 on C8 equatorial; C12 on C11 equatorial; Si15 on C14 axial; N6 on C14 equatorial | 3.4 |
| 3 | C1-C2-N4-C5 3°; C2-N4-C5-N6 141°; N4-C5-N6-C7 -177°; C13-C14-Si15-C16 71°; C7 on C8 equatorial; C12 on C11 equatorial; Si15 on C14 axial; N6 on C14 equatorial | 9.4 |
| 4 | C1-C2-N4-C5 -173°; C2-N4-C5-N6 92°; N4-C5-N6-C7 -173°; C13-C14-Si15-C16 -171°; C7 on C8 equatorial; C12 on C11 equatorial; Si15 on C14 axial; N6 on C14 equatorial | 9.5 |
| 5 | C1-C2-N4-C5 19°; C2-N4-C5-N6 66°; N4-C5-N6-C7 -175°; C13-C14-Si15-C16 -48°; C7 on C8 equatorial; C12 on C11 equatorial; Si15 on C14 axial; N6 on C14 equatorial | 9.7 |

CC(=O)NCN1C[C@@H]2CN[C@H](C)C[C@@]21[Si](C)(C)C

| conformer | shape | energy above the lowest (kJ/mol) |
| --- | --- | --- |
| 1 | C1-C2-N4-C5 -171°; C2-N4-C5-N6 113°; N4-C5-N6-C7 -78°; C13-C14-Si15-C16 -71° | 0.0 |
| 2 | C1-C2-N4-C5 16°; C2-N4-C5-N6 72°; N4-C5-N6-C7 175°; C13-C14-Si15-C16 -165° | 2.7 |
| 3 | C1-C2-N4-C5 16°; C2-N4-C5-N6 70°; N4-C5-N6-C7 179°; C13-C14-Si15-C16 72° | 2.8 |
| 4 | C1-C2-N4-C5 -16°; C2-N4-C5-N6 -70°; N4-C5-N6-C7 -70°; C13-C14-Si15-C16 -67° | 5.8 |
| 5 | C1-C2-N4-C5 14°; C2-N4-C5-N6 105°; N4-C5-N6-C7 -78°; C13-C14-Si15-C16 169° | 8.4 |

CC(=O)NCN1C[C@@H]2CN[C@H](C)C[C@]21[Si](C)(C)C

| conformer | shape | energy above the lowest (kJ/mol) |
| --- | --- | --- |
| 1 | C1-C2-N4-C5 -177°; C2-N4-C5-N6 127°; N4-C5-N6-C7 179°; C13-C14-Si15-C16 70° | 0.0 |
| 2 | C1-C2-N4-C5 -175°; C2-N4-C5-N6 99°; N4-C5-N6-C7 -69°; C13-C14-Si15-C16 69° | 2.0 |
| 3 | C1-C2-N4-C5 177°; C2-N4-C5-N6 -107°; N4-C5-N6-C7 77°; C13-C14-Si15-C16 -47° | 2.2 |
| 4 | C1-C2-N4-C5 179°; C2-N4-C5-N6 -159°; N4-C5-N6-C7 -171°; C13-C14-Si15-C16 -172° | 3.5 |
| 5 | C1-C2-N4-C5 -172°; C2-N4-C5-N6 90°; N4-C5-N6-C7 -173°; C13-C14-Si15-C16 -171° | 9.7 |

CC(=O)NCN[C@@]1(C)Cc2nc(C#N)nnc21

| conformer | shape | energy above the lowest (kJ/mol) |
| --- | --- | --- |
| 1 | C1-C2-N4-C5 -174°; C2-N4-C5-N6 61°; N4-C5-N6-C7 62°; C5-N6-C7-C8 65° | 0.0 |
| 2 | C1-C2-N4-C5 -179°; C2-N4-C5-N6 102°; N4-C5-N6-C7 -65°; C5-N6-C7-C8 174° | 1.0 |
| 3 | C1-C2-N4-C5 178°; C2-N4-C5-N6 -67°; N4-C5-N6-C7 -54°; C5-N6-C7-C8 103° | 5.8 |
| 4 | C1-C2-N4-C5 177°; C2-N4-C5-N6 -67°; N4-C5-N6-C7 -54°; C5-N6-C7-C8 102° | 5.8 |
| 5 | C1-C2-N4-C5 175°; C2-N4-C5-N6 -65°; N4-C5-N6-C7 178°; C5-N6-C7-C8 72°; hydrogen bond N6-H···O3 2.26 Å | 16.7 |

CC(=O)NCN[C@@H]1CCO[C@@H]2C[C@@H](NC(=O)c3nn[nH]n3)CC[C@@H]12

| conformer | shape | energy above the lowest (kJ/mol) |
| --- | --- | --- |
| 1 | C1-C2-N4-C5 -177°; C2-N4-C5-N6 97°; N4-C5-N6-C7 -60°; C5-N6-C7-C8 -72°; C12-C13-N14-C15 -161° | 0.0 |
| 2 | C1-C2-N4-C5 -177°; C2-N4-C5-N6 96°; N4-C5-N6-C7 -60°; C5-N6-C7-C8 -72°; C12-C13-N14-C15 -159° | 0.8 |
| 3 | C1-C2-N4-C5 177°; C2-N4-C5-N6 -61°; N4-C5-N6-C7 -53°; C5-N6-C7-C8 -66°; C12-C13-N14-C15 -158° | 7.2 |
| 4 | C1-C2-N4-C5 -179°; C2-N4-C5-N6 -92°; N4-C5-N6-C7 65°; C5-N6-C7-C8 -90°; C12-C13-N14-C15 -90° | 9.6 |
| 5 | C1-C2-N4-C5 173°; C2-N4-C5-N6 -114°; N4-C5-N6-C7 105°; C5-N6-C7-C8 66°; C12-C13-N14-C15 63°; N6 on C7 equatorial; C12 on C11 equatorial; C23 on C24 equatorial; O10 on C11 equatorial; N14 on C13 axial; C7 on C24 equatorial | 14.6 |

CC(=O)NCN[C@@H]1CCO[C@@H]2C[C@@H](NC(=O)c3nn[nH]n3)CC[C@H]12

| conformer | shape | energy above the lowest (kJ/mol) |
| --- | --- | --- |
| 1 | C1-C2-N4-C5 -176°; C2-N4-C5-N6 101°; N4-C5-N6-C7 -75°; C5-N6-C7-C8 -69°; C12-C13-N14-C15 -84°; N6 on C7 equatorial; C12 on C11 equatorial; C23 on C24 axial; O10 on C11 axial; N14 on C13 equatorial; C7 on C24 equatorial | 0.0 |
| 2 | C1-C2-N4-C5 -176°; C2-N4-C5-N6 113°; N4-C5-N6-C7 -99°; C5-N6-C7-C8 -169°; C12-C13-N14-C15 -159°; N6 on C7 equatorial; C12 on C11 equatorial; C23 on C24 axial; O10 on C11 axial; N14 on C13 equatorial; C7 on C24 equatorial | 4.8 |
| 3 | C1-C2-N4-C5 176°; C2-N4-C5-N6 -86°; N4-C5-N6-C7 -84°; C5-N6-C7-C8 -74°; C12-C13-N14-C15 -159°; N6 on C7 equatorial; C12 on C11 equatorial; C23 on C24 axial; O10 on C11 axial; N14 on C13 equatorial; C7 on C24 equatorial | 12.4 |
| 4 | C1-C2-N4-C5 177°; C2-N4-C5-N6 -77°; N4-C5-N6-C7 174°; C5-N6-C7-C8 38°; C12-C13-N14-C15 -81°; N6 on C7 equatorial; C12 on C11 equatorial; C23 on C24 axial; O10 on C11 axial; N14 on C13 equatorial; C7 on C24 equatorial | 14.2 |
| 5 | C1-C2-N4-C5 169°; C2-N4-C5-N6 -83°; N4-C5-N6-C7 -101°; C5-N6-C7-C8 -167°; C12-C13-N14-C15 -158°; N6 on C7 equatorial; C12 on C11 equatorial; C23 on C24 axial; O10 on C11 axial; N14 on C13 equatorial; C7 on C24 equatorial | 16.1 |